Conformers, computed (isolated molecules, atoms numbered as in the SMILES, hydrogens last, from a machine-learned potential, ±0.1 kcal/mol):

CC(C)[C@H]1C[C@@H](NN)[C@H]2CC[C@@H](C#Cc3cnn[nH]3)CC[C@H]2N1

{"conformer": "1", "shape": "C1-C2-C4-C5 51°; C5-C6-N7-N8 -166°; C6-N7-N8-H36 30°; C2 on C4 equatorial; N7 on C6 equatorial; C10 on C9 axial; C21 on C22 equatorial", "relative_energy_kcal_per_mol": 0.00}
{"conformer": "2", "shape": "C1-C2-C4-C5 -64°; C5-C6-N7-N8 -165°; C6-N7-N8-H36 30°; C2 on C4 equatorial; N7 on C6 equatorial; C10 on C9 axial; C21 on C22 equatorial", "relative_energy_kcal_per_mol": 0.31}
{"conformer": "3", "shape": "C1-C2-C4-C5 165°; C5-C6-N7-N8 -165°; C6-N7-N8-H36 -87°; C2 on C4 equatorial; N7 on C6 equatorial; C10 on C9 axial; C21 on C22 equatorial", "relative_energy_kcal_per_mol": 2.66}
{"conformer": "4", "shape": "C1-C2-C4-C5 52°; C5-C6-N7-N8 -71°; C6-N7-N8-H36 88°; C2 on C4 equatorial; N7 on C6 equatorial; C10 on C9 axial; C21 on C22 equatorial", "relative_energy_kcal_per_mol": 3.00}
{"conformer": "5", "shape": "C1-C2-C4-C5 -64°; C5-C6-N7-N8 -170°; C6-N7-N8-H36 84°; C2 on C4 equatorial; N7 on C6 equatorial; C10 on C9 axial; C21 on C22 equatorial", "relative_energy_kcal_per_mol": 3.09}

CC(C)[C@H]1C[C@@H](NN)[C@H]2CC[C@@H](C#Cc3cnn[nH]3)CC[C@@H]2N1

{"conformer": "1", "shape": "C1-C2-C4-C5 54°; C5-C6-N7-N8 -76°; C6-N7-N8-H36 87°", "relative_energy_kcal_per_mol": 0.00}
{"conformer": "2", "shape": "C1-C2-C4-C5 180°; C5-C6-N7-N8 -144°; C6-N7-N8-H36 30°", "relative_energy_kcal_per_mol": 0.80}
{"conformer": "3", "shape": "C1-C2-C4-C5 58°; C5-C6-N7-N8 -69°; C6-N7-N8-H36 -153°", "relative_energy_kcal_per_mol": 1.38}
{"conformer": "4", "shape": "C1-C2-C4-C5 64°; C5-C6-N7-N8 -148°; C6-N7-N8-H36 -154°", "relative_energy_kcal_per_mol": 1.67}
{"conformer": "5", "shape": "C1-C2-C4-C5 179°; C5-C6-N7-N8 -60°; C6-N7-N8-H36 -157°", "relative_energy_kcal_per_mol": 1.90}

C=C[C@H](NC(C)=O)OC/C=C\COC

{"conformer": "1", "shape": "C1-C2-C3-N4 -110°; C2-C3-N4-C5 103°; C3-N4-C5-C6 174°; C2-C3-O8-C9 -169°; C3-O8-C9-C10 -163°; hydrogen bond N4-H···O13 2.01 Å", "relative_energy_kcal_per_mol": 0.00}
{"conformer": "2", "shape": "C1-C2-C3-N4 146°; C2-C3-N4-C5 162°; C3-N4-C5-C6 -16°; C2-C3-O8-C9 69°; C3-O8-C9-C10 87°; hydrogen bond N4-H···O13 2.05 Å", "relative_energy_kcal_per_mol": 0.43}
{"conformer": "3", "shape": "C1-C2-C3-N4 -17°; C2-C3-N4-C5 141°; C3-N4-C5-C6 177°; C2-C3-O8-C9 -166°; C3-O8-C9-C10 64°", "relative_energy_kcal_per_mol": 0.49}
{"conformer": "4", "shape": "C1-C2-C3-N4 -125°; C2-C3-N4-C5 163°; C3-N4-C5-C6 170°; C2-C3-O8-C9 -88°; C3-O8-C9-C10 -176°", "relative_energy_kcal_per_mol": 1.30}
{"conformer": "5", "shape": "C1-C2-C3-N4 -22°; C2-C3-N4-C5 140°; C3-N4-C5-C6 177°; C2-C3-O8-C9 -169°; C3-O8-C9-C10 177°", "relative_energy_kcal_per_mol": 1.67}

Nc1ccc(/C=C(\O)CBr)cc1

{"conformer": "1", "shape": "H13-N1-C2-C3 -156°; C4-C5-C6-C7 5°; C6-C7-O8-H18 157°; C6-C7-C9-Br10 -125°", "relative_energy_kcal_per_mol": 0.00}
{"conformer": "2", "shape": "H13-N1-C2-C3 -156°; C4-C5-C6-C7 -4°; C6-C7-O8-H18 -157°; C6-C7-C9-Br10 127°", "relative_energy_kcal_per_mol": 0.01}
{"conformer": "3", "shape": "H13-N1-C2-C3 -157°; C4-C5-C6-C7 41°; C6-C7-O8-H18 9°; C6-C7-C9-Br10 -108°", "relative_energy_kcal_per_mol": 0.59}

OCC[C@H]1CCCC[C@@H]1OC(F)(F)F

{"conformer": "1", "shape": "H15-O1-C2-C3 -58°; O1-C2-C3-C4 176°; C2-C3-C4-C5 64°; C8-C9-O10-C11 103°; C9-O10-C11-F12 -178°; C3 on C4 equatorial; O10 on C9 equatorial", "relative_energy_kcal_per_mol": 0.00}
{"conformer": "2", "shape": "H15-O1-C2-C3 -68°; O1-C2-C3-C4 60°; C2-C3-C4-C5 58°; C8-C9-O10-C11 103°; C9-O10-C11-F12 -57°; C3 on C4 equatorial; O10 on C9 equatorial", "relative_energy_kcal_per_mol": 0.40}
{"conformer": "3", "shape": "H15-O1-C2-C3 180°; O1-C2-C3-C4 79°; C2-C3-C4-C5 175°; C8-C9-O10-C11 126°; C9-O10-C11-F12 178°; C3 on C4 axial; O10 on C9 axial", "relative_energy_kcal_per_mol": 0.74}
{"conformer": "4", "shape": "H15-O1-C2-C3 176°; O1-C2-C3-C4 -178°; C2-C3-C4-C5 -57°; C8-C9-O10-C11 103°; C9-O10-C11-F12 -56°; C3 on C4 equatorial; O10 on C9 equatorial", "relative_energy_kcal_per_mol": 0.95}
{"conformer": "5", "shape": "H15-O1-C2-C3 -58°; O1-C2-C3-C4 176°; C2-C3-C4-C5 63°; C8-C9-O10-C11 69°; C9-O10-C11-F12 161°; C3 on C4 equatorial; O10 on C9 equatorial", "relative_energy_kcal_per_mol": 1.08}

O=Cc1ncc(Cc2ccccc2)cn1

{"conformer": "1", "shape": "O1-C2-C3-N4 0°; C5-C6-C7-C8 -123°; C6-C7-C8-C9 -112°", "relative_energy_kcal_per_mol": 0.00}
{"conformer": "2", "shape": "O1-C2-C3-N4 -179°; C5-C6-C7-C8 -122°; C6-C7-C8-C9 -126°", "relative_energy_kcal_per_mol": 0.01}
{"conformer": "3", "shape": "O1-C2-C3-N4 178°; C5-C6-C7-C8 112°; C6-C7-C8-C9 -72°", "relative_energy_kcal_per_mol": 0.05}